Computed enthalpies of homolysis (isolated molecules, 298.15 K, machine-learned potential, ±0.6 kcal/mol)

CC(=O)OC1CCCC1N=[N+]=[N-]

bond: radicals formed; enthalpy of homolysis (kcal/mol)
- C-O: acetyl radical, C[C]=O + [N-]=[N+]=NC1CCCC1[O]; 100.5
- C-H: [CH2]C(=O)OC1CCCC1N=[N+]=[N-] + hydrogen atom, [H]; 98.9
- C-H: CC(=O)OC1CC[CH]C1N=[N+]=[N-] + hydrogen atom, [H]; 98.2
- C-H: CC(=O)OC1[CH]CCC1N=[N+]=[N-] + hydrogen atom, [H]; 98.2
- C-H: CC(=O)O[C]1CCCC1N=[N+]=[N-] + hydrogen atom, [H]; 97.1
- C-H: CC(=O)OC1C[CH]CC1N=[N+]=[N-] + hydrogen atom, [H]; 97.0
- C-C: methyl radical, [CH3] + [N-]=[N+]=NC1CCCC1O[C]=O; 94.9
- C-H: CC(=O)OC1CCC[C]1N=[N+]=[N-] + hydrogen atom, [H]; 89.4
- C-O: CC([O])=O + [N-]=[N+]=NC1[CH]CCC1; 87.8
- C-N: CC(=O)OC1[CH]CCC1 + [N]=[N+]=[N-]; 71.8

CC(=O)OC1CCCC1OC(C)=O

- C-O: acetyl radical, C[C]=O + CC(=O)OC1CCCC1[O]; 100.0
- C-H: [CH2]C(=O)OC1CCCC1OC(C)=O + hydrogen atom, [H]; 99.1
- C-H: CC(=O)O[C]1CCCC1OC(C)=O + hydrogen atom, [H]; 98.7
- C-H: CC(=O)OC1C[CH]CC1OC(C)=O + hydrogen atom, [H]; 97.5
- C-H: CC(=O)OC1[CH]CCC1OC(C)=O + hydrogen atom, [H]; 97.3
- C-C: methyl radical, [CH3] + CC(=O)OC1CCCC1O[C]=O; 94.0
- C-O: CC([O])=O + CC(=O)OC1[CH]CCC1; 88.4

CC(=O)OC1CCCC1P(C)(C)=O

- C-H: [CH2]P(C)(=O)C1CCCC1OC(C)=O + hydrogen atom, [H]; 102.2
- C-O: acetyl radical, C[C]=O + CP(C)(=O)C1CCCC1[O]; 99.9
- C-H: [CH2]C(=O)OC1CCCC1P(C)(C)=O + hydrogen atom, [H]; 99.3
- C-H: CC(=O)OC1[CH]CCC1P(C)(C)=O + hydrogen atom, [H]; 98.2
- C-H: CC(=O)O[C]1CCCC1P(C)(C)=O + hydrogen atom, [H]; 97.9
- C-H: CC(=O)OC1C[CH]CC1P(C)(C)=O + hydrogen atom, [H]; 97.1
- C-H: CC(=O)OC1CC[CH]C1P(C)(C)=O + hydrogen atom, [H]; 95.5
- C-H: CC(=O)OC1CCC[C]1P(C)(C)=O + hydrogen atom, [H]; 95.1
- C-C: methyl radical, [CH3] + CP(C)(=O)C1CCCC1O[C]=O; 94.8
- C-O: CC([O])=O + CP(C)(=O)C1[CH]CCC1; 88.2
- C-P: CC(=O)OC1CCCC1[P](C)=O + methyl radical, [CH3]; 86.3
- C-P: CC(=O)OC1[CH]CCC1 + C[P](C)=O; 84.0